Isomers, calculated (isolated molecules, 298.15 K)

C10H16N4O2S (±0.3 kcal/mol):

| isomer | ΔH relative to the lowest isomer listed (kcal/mol) |
| --- | --- |
| CN[C@]1(/C=N/O)CCCS[C@@H]1Cc1conn1 | 0.0 |
| CN[C@]1(/C=N/O)CCCS[C@H]1Cc1conn1 | 1.6 |
| CN[C@]1(/C=N\O)CCCS[C@H]1Cc1conn1 | 1.9 |
| CN[C@]1(/C=N\O)CCCS[C@@H]1Cc1conn1 | 3.2 |

C7H6N4O4 (±0.7 kcal/mol):

| isomer | ΔH relative to the lowest isomer listed (kcal/mol) |
| --- | --- |
| O=C(O)c1cn([C@H](O)c2ncno2)cn1 | 0.0 |
| NC(=O)c1cc(C(=O)O/C=N\O)ncn1 | 5.0 |
| CC(=O)Nc1cc(C=O)nc([N+](=O)[O-])n1 | 38.0 |

C7H7F3O5 (±0.2 kcal/mol):

| isomer | ΔH relative to the lowest isomer listed (kcal/mol) |
| --- | --- |
| COC(=O)/C=C/C(=O)OCOC(F)(F)F | 0.0 |
| COC(=O)/C=C\C(=O)OCOC(F)(F)F | 4.6 |